Computed bond dissociation enthalpy by substituent (gas phase, 298.15 K, ±0.02 eV):

{"substituent": "mercapto", "molecule": "CS(=O)(=O)C(S)c1ccccc1", "product": "CS(=O)(=O)C(S)c1[c]cccc1 + [H]", "bond_dissociation_enthalpy_ev": 4.927}
{"substituent": "carboxymethyl", "molecule": "CS(=O)(=O)C(CC(=O)O)c1ccccc1", "product": "CS(=O)(=O)C(CC(=O)O)c1[c]cccc1 + [H]", "bond_dissociation_enthalpy_ev": 4.921}
{"substituent": "benzyl", "molecule": "CS(=O)(=O)C(Cc1ccccc1)c1ccccc1", "product": "CS(=O)(=O)C(Cc1ccccc1)c1[c]cccc1 + [H]", "bond_dissociation_enthalpy_ev": 4.898}
{"substituent": "acetamido", "molecule": "CC(=O)NC(c1ccccc1)S(C)(=O)=O", "product": "CC(=O)NC(c1[c]cccc1)S(C)(=O)=O + [H]", "bond_dissociation_enthalpy_ev": 4.918}
{"substituent": "trimethylsilyl", "molecule": "C[Si](C)(C)C(c1ccccc1)S(C)(=O)=O", "product": "C[Si](C)(C)C(c1[c]cccc1)S(C)(=O)=O + [H]", "bond_dissociation_enthalpy_ev": 4.887}
{"substituent": "H", "molecule": "CS(=O)(=O)Cc1ccccc1", "product": "CS(=O)(=O)Cc1[c]cccc1 + [H]", "bond_dissociation_enthalpy_ev": 4.890}
{"substituent": "2-hydroxyethyl", "molecule": "CS(=O)(=O)C(CCO)c1ccccc1", "product": "CS(=O)(=O)C(CCO)c1[c]cccc1 + [H]", "bond_dissociation_enthalpy_ev": 4.906}

{"substituent": "dimethylamino", "molecule": "CN(C)CC(=O)NCCl", "product": "CN(C)C[C]=O + [NH]CCl", "bond_dissociation_enthalpy_ev": 4.259}
{"substituent": "formyl", "molecule": "O=CCC(=O)NCCl", "product": "O=[C]CC=O + [NH]CCl", "bond_dissociation_enthalpy_ev": 4.270}
{"substituent": "bromo", "molecule": "O=C(CBr)NCCl", "product": "O=[C]CBr + [NH]CCl", "bond_dissociation_enthalpy_ev": 4.178}
{"substituent": "methoxycarbonyl", "molecule": "COC(=O)CC(=O)NCCl", "product": "COC(=O)C[C]=O + [NH]CCl", "bond_dissociation_enthalpy_ev": 4.306}
{"substituent": "H", "molecule": "CC(=O)NCCl", "product": "C[C]=O + [NH]CCl", "bond_dissociation_enthalpy_ev": 4.099}
{"substituent": "methylthio", "molecule": "CSCC(=O)NCCl", "product": "CSC[C]=O + [NH]CCl", "bond_dissociation_enthalpy_ev": 4.272}
{"substituent": "fluoro", "molecule": "O=C(CF)NCCl", "product": "O=[C]CF + [NH]CCl", "bond_dissociation_enthalpy_ev": 4.297}
{"substituent": "acetoxy", "molecule": "CC(=O)OCC(=O)NCCl", "product": "CC(=O)OC[C]=O + [NH]CCl", "bond_dissociation_enthalpy_ev": 4.214}
{"substituent": "methoxy", "molecule": "COCC(=O)NCCl", "product": "COC[C]=O + [NH]CCl", "bond_dissociation_enthalpy_ev": 4.272}
{"substituent": "ethynyl", "molecule": "C#CCC(=O)NCCl", "product": "C#CC[C]=O + [NH]CCl", "bond_dissociation_enthalpy_ev": 4.287}
{"substituent": "phosphono", "molecule": "O=C(CP(=O)(O)O)NCCl", "product": "O=[C]CP(=O)(O)O + [NH]CCl", "bond_dissociation_enthalpy_ev": 4.342}
{"substituent": "vinyl", "molecule": "C=CCC(=O)NCCl", "product": "C=CC[C]=O + [NH]CCl", "bond_dissociation_enthalpy_ev": 4.199}